**Electron affinities of radicals (computed, isolated molecules, 298.15 K, ±0.02 eV)**

radical: anion, electron affinity (eV)
COC[N]C(=O)C(N)C=O: COC[N-]C(=O)C(N)C=O, 3.266
COCNC(=O)[C](N)C=O: COCNC(=O)[C-](N)C=O, 2.002
COC[N]C(=O)C(N)F: COC[N-]C(=O)C(N)F, 3.251
COCNC(=O)[C](N)F: COCNC(=O)[C-](N)F, 1.207
COC[N]C(=O)C(N)OC: COC[N-]C(=O)C(N)OC, 3.025
COCNC(=O)[C](N)OC: COCNC(=O)[C-](N)OC, 1.050
COCNC(=O)C([NH])OC: COCNC(=O)C([NH-])OC, 1.913
COCNC(=O)[C](N)OC(C)=O: COCNC(=O)[C-](N)OC(C)=O, 1.487
[CH2]C(=O)OC(N)C(=O)NCOC: [CH2-]C(=O)OC(N)C(=O)NCOC, 2.298
COC[N]C(=O)C(N)S: COC[N-]C(=O)C(N)S, 3.328
COCNC(=O)[C](N)S: COCNC(=O)[C-](N)S, 1.449
COCNC(=O)C(N)[S]: COCNC(=O)C(N)[S-], 2.853
COC[N]C(=O)C(N)S(C)(=O)=O: COC[N-]C(=O)C(N)S(C)(=O)=O, 3.662
COCNC(=O)[C](N)S(C)(=O)=O: COCNC(=O)[C-](N)S(C)(=O)=O, 2.206
[CH2]S(=O)(=O)C(N)C(=O)NCOC: [CH2-]S(=O)(=O)C(N)C(=O)NCOC, 2.777